**Deprotonation enthalpies, calculated (gas phase, 298.15 K, ±0.5 kcal/mol)**

**CCC(C)N[N+](=O)[O-]**

{"ion_formed": "CCC(C)[N-][N+](=O)[O-]", "atom": "N", "deprotonation_enthalpy_kcal_per_mol": 340.8}

**CCC(C)OP(=O)(O)O**

{"ion_formed": "CCC(C)OP(=O)([O-])O", "atom": "O", "deprotonation_enthalpy_kcal_per_mol": 329.3}

**CCC(C)OS(=O)(=O)O**

{"ion_formed": "CCC(C)OS(=O)(=O)[O-]", "atom": "O", "deprotonation_enthalpy_kcal_per_mol": 313.1}

**CCCC(C)C(=O)OO**

{"ion_formed": "CCCC(C)C(=O)O[O-]", "atom": "O", "deprotonation_enthalpy_kcal_per_mol": 354.4}
{"ion_formed": "CCC[C-](C)C(=O)OO", "atom": "C", "deprotonation_enthalpy_kcal_per_mol": 360.2}